**Bond dissociation enthalpy by substituent, calculated (gas phase, 298.15 K, ±2 kJ/mol)**

substituent      molecule                                         product                                         bond dissociation enthalpy (kJ/mol)
dimethylamino    CN(C)c1ccc2cccc([N+](=O)[O-])c2c1                CN(C)c1[c]cc2cccc([N+](=O)[O-])c2c1 + [H]       464.6
tert-butyl       CC(C)(C)c1ccc2cccc([N+](=O)[O-])c2c1             CC(C)(C)c1[c]cc2cccc([N+](=O)[O-])c2c1 + [H]    467.0
isopropyl        CC(C)c1ccc2cccc([N+](=O)[O-])c2c1                CC(C)c1[c]cc2cccc([N+](=O)[O-])c2c1 + [H]       469.9
vinyl            C=Cc1ccc2cccc([N+](=O)[O-])c2c1                  C=Cc1[c]cc2cccc([N+](=O)[O-])c2c1 + [H]         470.5
methyl           Cc1ccc2cccc([N+](=O)[O-])c2c1                    Cc1[c]cc2cccc([N+](=O)[O-])c2c1 + [H]           472.3
carbamoyl        NC(=O)c1ccc2cccc([N+](=O)[O-])c2c1               NC(=O)c1[c]cc2cccc([N+](=O)[O-])c2c1 + [H]      473.2
H                O=[N+]([O-])c1cccc2ccccc12 (1-nitronaphthalene)  O=[N+]([O-])c1cccc2c[c]ccc12 + [H]              473.4
aminomethyl      NCc1ccc2cccc([N+](=O)[O-])c2c1                   NCc1[c]cc2cccc([N+](=O)[O-])c2c1 + [H]          474.0
amino            Nc1ccc2cccc([N+](=O)[O-])c2c1                    Nc1[c]cc2cccc([N+](=O)[O-])c2c1 + [H]           474.5
methylthio       CSc1ccc2cccc([N+](=O)[O-])c2c1                   CSc1[c]cc2cccc([N+](=O)[O-])c2c1 + [H]          475.7
hydroxymethyl    O=[N+]([O-])c1cccc2ccc(CO)cc12                   O=[N+]([O-])c1cccc2c[c]c(CO)cc12 + [H]          476.5
acetyl           CC(=O)c1ccc2cccc([N+](=O)[O-])c2c1               CC(=O)c1[c]cc2cccc([N+](=O)[O-])c2c1 + [H]      476.9
acetoxy          CC(=O)Oc1ccc2cccc([N+](=O)[O-])c2c1              CC(=O)Oc1[c]cc2cccc([N+](=O)[O-])c2c1 + [H]     477.8
methoxycarbonyl  COC(=O)c1ccc2cccc([N+](=O)[O-])c2c1              COC(=O)c1[c]cc2cccc([N+](=O)[O-])c2c1 + [H]     480.2
chloro           O=[N+]([O-])c1cccc2ccc(Cl)cc12                   O=[N+]([O-])c1cccc2c[c]c(Cl)cc12 + [H]          480.6
carboxy          O=C(O)c1ccc2cccc([N+](=O)[O-])c2c1               O=C(O)c1[c]cc2cccc([N+](=O)[O-])c2c1 + [H]      480.8
methylsulfonyl   CS(=O)(=O)c1ccc2cccc([N+](=O)[O-])c2c1           CS(=O)(=O)c1[c]cc2cccc([N+](=O)[O-])c2c1 + [H]  481.0
methoxy          COc1ccc2cccc([N+](=O)[O-])c2c1                   COc1[c]cc2cccc([N+](=O)[O-])c2c1 + [H]          481.1
cyano            N#Cc1ccc2cccc([N+](=O)[O-])c2c1                  N#Cc1[c]cc2cccc([N+](=O)[O-])c2c1 + [H]         481.2
formyl           O=Cc1ccc2cccc([N+](=O)[O-])c2c1                  O=Cc1[c]cc2cccc([N+](=O)[O-])c2c1 + [H]         482.9

substituent       molecule                      product                               bond dissociation enthalpy (kJ/mol)
2-hydroxyethyl    OCCC1=CC1                     OCCC1=[C]C1 + [H]                     452.5
ethynyl           C#CC1=CC1                     C#CC1=[C]C1 + [H]                     453.8
benzyl            C1=C(Cc2ccccc2)C1             [C]1=C(Cc2ccccc2)C1 + [H]             454.4
4-methylphenyl    Cc1ccc(C2=CC2)cc1             Cc1ccc(C2=[C]C2)cc1 + [H]             457.5
4-methoxyphenyl   COc1ccc(C2=CC2)cc1            COc1ccc(C2=[C]C2)cc1 + [H]            458.1
methoxycarbonyl   COC(=O)C1=CC1                 COC(=O)C1=[C]C1 + [H]                 459.6
4-cyanophenyl     N#Cc1ccc(C2=CC2)cc1           N#Cc1ccc(C2=[C]C2)cc1 + [H]           459.7
4-nitrophenyl     O=[N+]([O-])c1ccc(C2=CC2)cc1  O=[N+]([O-])c1ccc(C2=[C]C2)cc1 + [H]  459.8
carboxy           O=C(O)C1=CC1                  O=C(O)C1=[C]C1 + [H]                  460.7
methylthio        CSC1=CC1                      CSC1=[C]C1 + [H]                      461.5
cyano             N#CC1=CC1                     N#CC1=[C]C1 + [H]                     462.9
dimethylamino     CN(C)C1=CC1                   CN(C)C1=[C]C1 + [H]                   465.2
amino             NC1=CC1                       NC1=[C]C1 + [H]                       466.2
methylsulfonyl    CS(=O)(=O)C1=CC1              CS(=O)(=O)C1=[C]C1 + [H]              466.3
phenoxy           C1=C(Oc2ccccc2)C1             [C]1=C(Oc2ccccc2)C1 + [H]             468.0
methoxy           COC1=CC1                      COC1=[C]C1 + [H]                      470.2
hydroxy           OC1=CC1                       OC1=[C]C1 + [H]                       470.2
nitro             O=[N+]([O-])C1=CC1            O=[N+]([O-])C1=[C]C1 + [H]            473.5
fluoro            FC1=CC1                       FC1=[C]C1 + [H]                       473.6
trifluoromethoxy  FC(F)(F)OC1=CC1               FC(F)(F)OC1=[C]C1 + [H]               477.3